Bond strengths, computed (gas phase, 298.15 K, some bonds left out, machine-learned potential, ±2 kJ/mol):

CN1CCN(CN)CC1

| bond | radicals formed | bond dissociation enthalpy (kJ/mol) |
| --- | --- | --- |
| C-N | CN1CC[N]CC1 + [CH2]N | 322.5 |
| C-N | [CH2]N1CCN(C)CC1 + amino radical ([NH2]) | 337.8 |
| C-N | methyl radical ([CH3]) + NCN1CC[N]CC1 | 338.8 |
| C-H | CN1CCN([CH]N)CC1 + hydrogen atom ([H]) | 386.9 |
| C-H | CN1C[CH]N(CN)CC1 + hydrogen atom ([H]) | 387.5 |
| C-H | [CH2]N1CCN(CN)CC1 + hydrogen atom ([H]) | 389.1 |
| C-H | CN1[CH]CN(CN)CC1 + hydrogen atom ([H]) | 389.5 |
| N-H | CN1CCN(C[NH])CC1 + hydrogen atom ([H]) | 423.5 |

CC(=O)CC=CC#N

| bond | radicals formed | bond dissociation enthalpy (kJ/mol) |
| --- | --- | --- |
| C-C | acetyl radical (C[C]=O) + [CH2]C=CC#N | 279.0 |
| C-H | CC(=O)[CH]C=CC#N + hydrogen atom ([H]) | 336.4 |
| C-C | methyl radical ([CH3]) + N#CC=CC[C]=O | 359.1 |
| C-H | [CH2]C(=O)CC=CC#N + hydrogen atom ([H]) | 403.6 |
| C-C | [CH2]C(C)=O + [CH]=CC#N | 414.0 |
| C-H | CC(=O)CC=[C]C#N + hydrogen atom ([H]) | 450.9 |
| C-H | CC(=O)C[C]=CC#N + hydrogen atom ([H]) | 464.5 |
| C-C | [CH]=CCC(C)=O + [C]#N | 558.3 |

Cc1ncnc(Cl)c1O

| bond | radicals formed | bond dissociation enthalpy (kJ/mol) |
| --- | --- | --- |
| O-H | Cc1ncnc(Cl)c1[O] + hydrogen atom ([H]) | 376.8 |
| C-H | [CH2]c1ncnc(Cl)c1O + hydrogen atom ([H]) | 382.2 |
| C-Cl | Cc1ncn[c]c1O + chlorine atom ([Cl]) | 390.7 |
| C-C | methyl radical ([CH3]) + Oc1[c]ncnc1Cl | 429.6 |
| C-H | Cc1n[c]nc(Cl)c1O + hydrogen atom ([H]) | 461.9 |

c1nc2c(o1)NC2

| bond | radicals formed | bond dissociation enthalpy (kJ/mol) |
| --- | --- | --- |
| N-H | c1nc2c(o1)[N]C2 + hydrogen atom ([H]) | 343.8 |
| C-H | [CH]1Nc2ocnc21 + hydrogen atom ([H]) | 396.7 |
| C-H | [c]1nc2c(o1)NC2 + hydrogen atom ([H]) | 489.8 |

CC(C)c1ccc(CN)nn1

| bond | radicals formed | bond dissociation enthalpy (kJ/mol) |
| --- | --- | --- |
| C-N | [CH2]c1ccc(C(C)C)nn1 + amino radical ([NH2]) | 316.0 |
| C-C | methyl radical ([CH3]) + C[CH]c1ccc(CN)nn1 | 324.7 |
| C-H | CC(C)c1ccc([CH]N)nn1 + hydrogen atom ([H]) | 339.9 |
| C-C | CC(C)c1cc[c]nn1 + [CH2]N | 392.9 |
| C-C | isopropyl radical (C[CH]C) + NCc1cc[c]nn1 | 415.1 |
| N-H | CC(C)c1ccc(C[NH])nn1 + hydrogen atom ([H]) | 416.6 |
| C-H | [CH2]C(C)c1ccc(CN)nn1 + hydrogen atom ([H]) | 425.4 |
| C-H | CC(C)c1[c]cc(CN)nn1 + hydrogen atom ([H]) | 461.1 |
| C-H | CC(C)c1c[c]c(CN)nn1 + hydrogen atom ([H]) | 463.3 |

CC(CN)CCO

| bond | radicals formed | bond dissociation enthalpy (kJ/mol) |
| --- | --- | --- |
| C-C | C[CH]CCO + [CH2]N | 349.1 |
| C-C | methyl radical ([CH3]) + NC[CH]CCO | 366.2 |
| C-N | [CH2]C(C)CCO + amino radical ([NH2]) | 370.8 |
| C-C | [CH2]C(C)CN + [CH2]O | 373.4 |
| C-C | C[CH]CN + [CH2]CO | 382.1 |
| C-H | CC([CH]N)CCO + hydrogen atom ([H]) | 389.6 |
| C-H | CC(CN)C[CH]O + hydrogen atom ([H]) | 390.6 |
| C-H | C[C](CN)CCO + hydrogen atom ([H]) | 400.7 |
| C-O | [CH2]CC(C)CN + hydroxyl radical ([OH]) | 406.7 |
| C-H | CC([CH]CO)CN + hydrogen atom ([H]) | 411.7 |
| N-H | CC(C[NH])CCO + hydrogen atom ([H]) | 418.5 |
| C-H | [CH2]C(CN)CCO + hydrogen atom ([H]) | 425.3 |
| O-H | CC(CN)CC[O] + hydrogen atom ([H]) | 450.9 |

CS(=O)CCC#N

| bond | radicals formed | bond dissociation enthalpy (kJ/mol) |
| --- | --- | --- |
| C-S | C[S]=O + [CH2]CC#N | 225.5 |
| C-S | methyl radical ([CH3]) + N#CCC[S]=O | 229.7 |
| C-C | [CH2]S(C)=O + [CH2]C#N | 342.8 |
| C-H | CS(=O)C[CH]C#N + hydrogen atom ([H]) | 383.0 |
| C-H | CS(=O)[CH]CC#N + hydrogen atom ([H]) | 415.7 |
| C-H | [CH2]S(=O)CCC#N + hydrogen atom ([H]) | 422.2 |
| C-C | [CH2]CS(C)=O + [C]#N | 493.6 |

NCC1NC(=O)C1OC(F)(F)F

| bond | radicals formed | bond dissociation enthalpy (kJ/mol) |
| --- | --- | --- |
| C-C | [CH2]N + O=C1N[CH]C1OC(F)(F)F | 352.1 |
| C-N | amino radical ([NH2]) + [CH2]C1NC(=O)C1OC(F)(F)F | 361.0 |
| C-H | N[CH]C1NC(=O)C1OC(F)(F)F + hydrogen atom ([H]) | 378.6 |
| C-O | NCC1[CH]C(=O)N1 + [O]C(F)(F)F | 403.5 |
| C-H | NC[C]1NC(=O)C1OC(F)(F)F + hydrogen atom ([H]) | 408.3 |
| C-H | NCC1NC(=O)[C]1OC(F)(F)F + hydrogen atom ([H]) | 417.1 |
| N-H | [NH]CC1NC(=O)C1OC(F)(F)F + hydrogen atom ([H]) | 420.6 |
| N-H | NCC1[N]C(=O)C1OC(F)(F)F + hydrogen atom ([H]) | 452.9 |
| C-F | NCC1NC(=O)C1O[C](F)F + fluorine atom ([F]) | 535.6 |